# Proton affinities, computed (gas phase, 298.15 K, from a machine-learned potential, ±0.5 kcal/mol)

## CC(C)(C)c1nc(S)cs1

ion formed	atom	proton affinity (kcal/mol)
CC(C)(C)c1[nH+]c(S)cs1	N	222.7
CC(C)(C)c1nc([SH2+])cs1	S	190.7

## CC(C)c1csc(Br)n1

ion formed	atom	proton affinity (kcal/mol)
CC(C)c1csc(Br)[nH+]1	N	217.0